One bond to hydrogen stretched or pressed, computed positions (Å) and forces (eV/Å, ±0.009). Atoms in the order of the SMILES, hydrogens last

molecule	bond	relaxed length (Å)	length (Å)	force on H, away from its neighbour (eV/Å)	energy above the relaxed shape (eV)
C#Cc1ccc(OC(C)=O)[nH]1	C9–H17	1.088	1.414	-4.589	1.011
C#CC[C@@H]1O[C@@H]1S	C4–H11	1.085	1.193	-2.687	0.162
CC(=O)C/C(C[Si](C)(C)C)=N\O	C9–H24	1.089	1.415	-4.593	1.004
CC(=O)N[C@@H]1CC[C@@H]1[C@H]1CO1	C1–H12	1.088	1.197	-2.662	0.159
O=C(O)C[C@@H]1C[C@@H]1/C=C/c1ccc([N+](=O)[O-])cc1	C5–H22	1.082	0.952	6.579	0.373
C[S@@](=O)/C=C/C=C\C=C/C1CCC1	C6–H19	1.085	1.192	-2.741	0.165

**C#Cc1ccc(OC(C)=O)[nH]1**

atom x y z Fx Fy Fz
C1 4.191 0.457 1.086 -0.014 -0.002 0.000
C2 2.988 0.374 1.160 0.016 0.005 0.000
C3 1.579 0.275 1.239 0.003 0.002 -0.013
C4 0.730 0.332 2.323 -0.025 -0.007 -0.022
C5 -0.595 0.173 1.848 0.024 -0.008 -0.028
C6 -0.495 0.024 0.488 0.013 -0.004 -0.009
O7 -1.554 -0.158 -0.363 0.020 -0.037 0.005
C8 -1.388 -0.311 -1.697 -0.192 0.313 0.172
C9 -2.716 -0.497 -2.360 -2.111 3.004 0.658
O10 -0.321 -0.297 -2.254 -0.026 -0.043 -0.073
N11 0.808 0.086 0.111 -0.014 -0.007 0.020
H12 5.248 0.530 1.030 -0.004 0.000 -0.001
H13 1.039 0.472 3.343 0.009 0.006 0.027
H14 -1.508 0.164 2.415 -0.014 0.003 0.009
H15 -3.215 -1.366 -1.940 -0.205 0.204 0.083
H16 -2.569 -0.625 -3.425 -0.142 0.229 -0.014
H17 -3.532 0.631 -2.110 2.654 -3.655 -0.809
H18 1.124 -0.002 -0.838 0.009 -0.001 -0.004

**C#CC[C@@H]1O[C@@H]1S**

atom x y z Fx Fy Fz
C1 -2.040 0.576 -1.946 -0.009 0.009 -0.006
C2 -1.308 -0.131 -1.301 0.016 -0.017 0.005
C3 -0.388 -0.959 -0.524 0.034 -0.002 -0.123
C4 0.892 -0.218 -0.234 1.382 0.757 -1.934
O5 1.713 -0.766 0.797 -0.047 -0.005 -0.101
C6 1.119 0.514 1.012 0.044 0.083 -0.034
S7 -0.187 0.673 2.209 -0.022 0.005 0.006
H8 -2.694 1.191 -2.511 -0.004 0.004 0.002
H9 -0.147 -1.865 -1.082 0.000 0.015 0.009
H10 -0.850 -1.267 0.412 0.003 0.004 0.030
H11 1.492 0.153 -1.196 -1.386 -0.834 2.146
H12 1.828 1.332 1.012 -0.019 -0.021 -0.001
H13 0.626 0.803 3.263 0.007 0.001 0.000

**CC(=O)C/C(C[Si](C)(C)C)=N\O**

atom x y z Fx Fy Fz
C1 -1.797 -2.689 2.061 0.040 0.010 0.012
C2 -0.965 -1.747 1.238 -0.113 0.013 -0.008
O3 0.223 -1.900 1.072 0.027 -0.097 -0.010
C4 -1.689 -0.540 0.654 -0.024 -0.020 -0.028
C5 -1.240 -0.216 -0.744 0.008 -0.021 0.003
C6 -0.595 1.089 -1.056 -0.017 0.038 0.004
Si7 1.206 1.284 -0.495 -0.077 -0.268 0.051
C8 1.773 2.929 -1.181 -0.009 0.032 0.041
C9 1.327 1.325 1.369 -0.812 -3.348 1.445
C10 2.218 -0.109 -1.197 0.011 0.012 -0.004
N11 -1.403 -1.043 -1.708 0.005 0.018 0.017
O12 -2.007 -2.233 -1.239 -0.003 -0.013 -0.009
H13 -2.327 -2.137 2.839 -0.001 0.004 0.003
H14 -2.547 -3.145 1.416 -0.013 -0.010 -0.015
H15 -1.168 -3.453 2.506 -0.005 -0.004 -0.003
H16 -2.765 -0.722 0.655 0.016 -0.005 -0.001
H17 -1.488 0.305 1.314 0.018 0.005 0.013
H18 -1.179 1.900 -0.608 0.012 -0.016 -0.005
H19 -0.607 1.236 -2.138 0.002 -0.001 0.001
H20 2.804 3.136 -0.890 0.018 0.010 0.000
H21 1.726 2.940 -2.271 -0.005 -0.019 0.010
H22 1.153 3.748 -0.811 0.010 0.002 -0.001
H23 0.656 2.072 1.798 -0.071 -0.206 0.133
H24 1.024 0.060 1.927 1.023 4.106 -1.787
H25 2.343 1.587 1.671 -0.037 -0.237 0.137
H26 2.143 -0.140 -2.284 0.002 -0.004 -0.013
H27 3.272 0.005 -0.935 -0.002 -0.001 0.000
H28 1.869 -1.062 -0.800 -0.004 0.011 0.006
H29 -2.034 -2.769 -2.034 0.002 0.010 0.009

**CC(=O)N[C@@H]1CC[C@@H]1[C@H]1CO1**

atom x y z Fx Fy Fz
C1 -3.361 1.018 0.524 -1.170 1.425 -1.504
C2 -2.435 0.136 -0.275 -0.021 0.069 -0.091
O3 -2.846 -0.726 -1.034 -0.014 -0.038 -0.007
N4 -1.108 0.361 -0.105 -0.011 0.048 0.056
C5 -0.139 -0.366 -0.882 -0.009 -0.004 -0.008
C6 0.152 -1.846 -0.565 -0.004 -0.003 -0.007
C7 1.643 -1.548 -0.845 -0.009 -0.006 0.016
C8 1.347 -0.043 -0.614 0.006 -0.008 0.023
C9 1.604 0.354 0.807 0.004 0.012 -0.009
C10 2.605 1.358 1.158 -0.015 -0.010 -0.008
O11 1.213 1.694 1.161 0.009 -0.006 0.003
H12 -3.954 1.729 -0.234 1.319 -1.580 1.688
H13 -4.090 0.390 1.030 -0.060 0.047 -0.059
H14 -2.838 1.632 1.254 -0.040 0.056 -0.062
H15 -0.793 1.120 0.475 0.000 -0.019 -0.020
H16 -0.366 -0.264 -1.944 0.000 0.002 0.002
H17 -0.031 -2.062 0.486 0.005 0.002 0.011
H18 -0.355 -2.587 -1.176 0.002 -0.002 -0.006
H19 1.911 -1.744 -1.880 0.004 -0.002 -0.005
H20 2.384 -2.005 -0.192 0.001 0.003 -0.004
H21 1.811 0.679 -1.284 0.005 0.015 -0.016
H22 1.344 -0.378 1.565 -0.005 -0.002 0.007
H23 3.180 1.822 0.366 0.001 0.004 -0.011
H24 3.067 1.341 2.136 0.001 -0.001 0.010

**O=C(O)C[C@@H]1C[C@@H]1/C=C/c1ccc([N+](=O)[O-])cc1**

atom x y z Fx Fy Fz
O1 0.640 -1.346 3.203 -0.045 -0.033 0.022
C2 1.659 -0.908 2.738 0.059 0.040 -0.028
O3 2.289 0.168 3.254 0.021 -0.019 -0.037
C4 2.383 -1.436 1.528 -0.060 0.075 -0.053
C5 1.839 -2.750 1.052 -0.936 4.902 -3.966
C6 1.840 -3.056 -0.419 -0.031 0.088 -0.026
C7 0.536 -2.798 0.281 0.004 0.053 -0.051
C8 -0.257 -1.567 0.092 0.004 -0.032 0.012
C9 -0.063 -0.650 -0.865 0.006 0.023 -0.015
C10 -0.808 0.604 -1.015 -0.011 0.001 0.023
C11 -1.736 1.058 -0.067 0.002 -0.011 0.002
C12 -2.422 2.245 -0.254 -0.026 0.015 0.012
C13 -2.172 2.990 -1.398 0.012 -0.015 -0.031
N14 -2.897 4.247 -1.601 0.012 0.032 -0.026
O15 -2.650 4.888 -2.614 -0.010 -0.021 0.029
O16 -3.705 4.580 -0.747 -0.008 0.003 0.008
C17 -1.257 2.582 -2.354 -0.005 -0.024 0.043
C18 -0.580 1.389 -2.150 0.001 0.007 -0.033
H19 1.757 0.462 4.003 -0.023 0.010 0.032
H20 3.444 -1.506 1.767 0.030 -0.006 0.007
H21 2.295 -0.671 0.754 0.006 0.009 0.013
H22 1.980 -3.481 1.646 0.962 -5.068 4.084
H23 2.225 -2.289 -1.076 -0.009 -0.014 0.005
H24 2.046 -4.066 -0.736 0.007 -0.024 0.001
H25 -0.061 -3.673 0.499 0.008 -0.004 0.008
H26 -1.034 -1.416 0.833 -0.002 0.006 -0.008
H27 0.699 -0.827 -1.616 -0.003 -0.003 0.004
H28 -1.921 0.485 0.830 0.009 -0.001 0.001
H29 -3.140 2.603 0.467 0.013 -0.005 -0.005
H30 -1.088 3.190 -3.228 0.005 0.013 -0.022
H31 0.137 1.053 -2.888 0.003 0.001 -0.001

**C[S@@](=O)/C=C/C=C\C=C/C1CCC1**

atom x y z Fx Fy Fz
C1 -4.424 -1.594 3.694 -0.024 -0.033 0.022
S2 -4.282 -2.099 1.973 0.002 0.003 -0.022
O3 -4.635 -0.920 1.150 0.001 -0.006 0.008
C4 -2.517 -2.239 1.965 0.001 -0.025 0.027
C5 -1.800 -1.453 1.151 0.039 -0.092 0.083
C6 -0.360 -1.530 1.036 1.158 -1.741 1.381
C7 0.406 -0.744 0.247 0.077 -0.089 0.078
C8 -0.078 0.306 -0.625 -0.067 0.003 0.007
C9 0.693 1.095 -1.396 0.029 -0.008 0.001
C10 2.171 1.079 -1.526 -0.016 0.007 -0.015
C11 2.780 0.983 -2.951 -0.007 0.030 0.019
C12 3.876 1.974 -2.504 -0.008 0.004 -0.013
C13 2.929 2.424 -1.371 -0.007 -0.005 -0.010
H14 -5.484 -1.456 3.897 0.014 -0.002 -0.004
H15 -3.882 -0.660 3.819 0.015 0.031 0.004
H16 -4.018 -2.375 4.335 -0.007 0.009 -0.009
H17 -2.091 -3.020 2.586 -0.007 0.032 -0.030
H18 -2.353 -0.727 0.566 0.013 0.005 -0.011
H19 0.182 -2.359 1.700 -1.251 1.905 -1.522
H20 1.474 -0.917 0.269 -0.002 0.003 -0.003
H21 -1.148 0.470 -0.659 0.017 -0.004 -0.002
H22 0.190 1.841 -2.005 0.000 0.001 0.000
H23 2.631 0.328 -0.886 0.004 -0.006 0.008
H24 2.109 1.440 -3.680 0.008 -0.003 0.002
H25 3.078 0.000 -3.306 0.002 -0.022 -0.014
H26 4.208 2.723 -3.219 0.000 0.004 0.001
H27 4.744 1.450 -2.108 0.010 -0.010 0.007
H28 3.351 2.655 -0.396 0.003 0.006 0.002
H29 2.297 3.252 -1.694 0.007 0.000 0.005